Electron affinities of radicals, computed (isolated molecules, 298.15 K, ±0.5 kcal/mol)

radical	anion	electron affinity (kcal/mol)
C#CC1(C(C)c2cnccn2)CCCC([N]O)C1	C#CC1(C(C)c2cnccn2)CCCC([N-]O)C1	12.8
C#CC1(C(C)c2cnccn2)CCCC(N[O])C1	C#CC1(C(C)c2cnccn2)CCCC(N[O-])C1	16.7
[NH]CC1(N)COCO1	[NH-]CC1(N)COCO1	28.5
C=CCC[C](C)C(N)=O	C=CCC[C-](C)C(N)=O	32.1
[NH]Cc1cnc(Br)s1	[NH-]Cc1cnc(Br)s1	37.7
CS(=O)C=Cc1cccc([NH])c1	CS(=O)C=Cc1cccc([NH-])c1	45.3
[CH2]S(=O)C=Cc1cccc(N)c1	[CH2-]S(=O)C=Cc1cccc(N)c1	45.4
C=C[CH]C(=O)c1cccc(C(=O)OC)c1	C=C[CH-]C(=O)c1cccc(C(=O)OC)c1	49.7
CC(C)(C)COC(=O)OCC[O]	CC(C)(C)COC(=O)OCC[O-]	50.3
[CH2]C(=O)c1c(C)cccc1[N+](=O)[O-]	[CH2-]C(=O)c1c(C)cccc1[N+](=O)[O-]	55.1
[O]c1cc(CCl)ccn1	[O-]c1cc(CCl)ccn1	68.2
C=CCCC(C)C([NH])=O	C=CCCC(C)C([NH-])=O	68.7
C#CC([O])C(c1nnon1)c1nnon1	C#CC([O-])C(c1nnon1)c1nnon1	79.1
[C]#CC1(C(C)c2cnccn2)CCCC(NO)C1	[C-]#CC1(C(C)c2cnccn2)CCCC(NO)C1	79.1
[C]#CC(O)C(c1nnon1)c1nnon1	[C-]#CC(O)C(c1nnon1)c1nnon1	89.9